# Computed bonds broken and formed (isolated molecules, 298.15 K, bond dissociation enthalpies in kJ/mol, machine-learned potential, ±2 kJ/mol)

CC(=O)CC(Br)CCC1CO1 + ClCl -> CC(=O)CC(Br)CCCl + ClC1CO1: ΔH -79.8 kJ/mol
  broken: C-C in CC(=O)CC(Br)CCC1CO1 405.4, Cl-Cl in ClCl 242.0
  formed: C-Cl in CC(=O)CC(Br)CCCl 353.9, C-Cl in ClC1CO1 373.3

CC(=O)CCC(C)Br + F -> CC(Br)CCF + CC=O: ΔH 79.4 kJ/mol
  broken: C-C in CC(=O)CCC(C)Br 356.4, F-H in F 570.3
  formed: C-F in CC(Br)CCF 474.4, C-H in CC=O 372.9